Deprotonation enthalpies (computed, gas phase, 298.15 K, ±0.6 kcal/mol):

COc1nc2ccc(CN)cc2[nH]1

ion formed	atom	deprotonation enthalpy (kcal/mol)
COc1nc2ccc(CN)cc2[n-]1	N	338.5
COc1nc2ccc(C[NH-])cc2[nH]1	N	390.2

COc1nc2ccc(CO)cc2[nH]1

ion formed	atom	deprotonation enthalpy (kcal/mol)
COc1nc2ccc(CO)cc2[n-]1	N	336.6
COc1nc2ccc(C[O-])cc2[nH]1	O	368.8

COc1nc2ccc(Cc3ccccc3)cc2[nH]1

ion formed	atom	deprotonation enthalpy (kcal/mol)
COc1nc2ccc(Cc3ccccc3)cc2[n-]1	N	338.7

COc1nc2ccc(Cl)cc2[nH]1

ion formed	atom	deprotonation enthalpy (kcal/mol)
COc1nc2ccc(Cl)cc2[n-]1	N	334.9

COc1nc2ccc(N)cc2[nH]1

ion formed	atom	deprotonation enthalpy (kcal/mol)
COc1nc2ccc(N)cc2[n-]1	N	342.5
COc1nc2ccc([NH-])cc2[nH]1	N	368.2

COc1nc2ccc(NC(C)=O)cc2[nH]1

ion formed	atom	deprotonation enthalpy (kcal/mol)
COc1nc2ccc(NC(C)=O)cc2[n-]1	N	334.6
COc1nc2ccc([N-]C(C)=O)cc2[nH]1	N	348.9
[CH2-]C(=O)Nc1ccc2nc(OC)[nH]c2c1	C	368.0